Bond dissociation enthalpies (computed, gas phase, 298.15 K, ±0.6 kcal/mol)

CC(=O)OC1CC(=O)N(S)C1:

bond	radicals formed	bond dissociation enthalpy (kcal/mol)
N-S	CC(=O)OC1C[N]C(=O)C1 + [SH]	70.1
S-H	CC(=O)OC1CC(=O)N([S])C1 + [H]	73.9
C-O	CC([O])=O + O=C1C[CH]CN1S	87.3
C-H	CC(=O)OC1[CH]N(S)C(=O)C1 + [H]	93.1
C-C	[CH3] + O=[C]OC1CC(=O)N(S)C1	95.3
C-H	CC(=O)OC1[CH]C(=O)N(S)C1 + [H]	96.4
C-H	[CH2]C(=O)OC1CC(=O)N(S)C1 + [H]	98.5
C-H	CC(=O)O[C]1CC(=O)N(S)C1 + [H]	98.8
C-O	C[C]=O + [O]C1CC(=O)N(S)C1	100.2

CC(=O)OC1CC(=O)N([N+](=O)[O-])C1:

bond	radicals formed	bond dissociation enthalpy (kcal/mol)
N-N	CC(=O)OC1C[N]C(=O)C1 + O=[N+][O-]	45.9
C-O	CC([O])=O + O=C1C[CH]CN1[N+](=O)[O-]	88.1
C-H	CC(=O)OC1[CH]N([N+](=O)[O-])C(=O)C1 + [H]	95.5
C-C	[CH3] + O=[C]OC1CC(=O)N([N+](=O)[O-])C1	96.1
C-H	CC(=O)OC1[CH]C(=O)N([N+](=O)[O-])C1 + [H]	97.1
C-H	[CH2]C(=O)OC1CC(=O)N([N+](=O)[O-])C1 + [H]	98.5
C-H	CC(=O)O[C]1CC(=O)N([N+](=O)[O-])C1 + [H]	99.8
C-O	C[C]=O + [O]C1CC(=O)N([N+](=O)[O-])C1	101.7

CC(=O)OC1CC(=O)N(c2ccccc2)C1:

bond	radicals formed	bond dissociation enthalpy (kcal/mol)
C-O	CC([O])=O + O=C1C[CH]CN1c1ccccc1	88.6
C-H	CC(=O)OC1[CH]N(c2ccccc2)C(=O)C1 + [H]	92.8
C-C	[CH3] + O=[C]OC1CC(=O)N(c2ccccc2)C1	95.3
C-H	CC(=O)OC1[CH]C(=O)N(c2ccccc2)C1 + [H]	96.5
C-H	[CH2]C(=O)OC1CC(=O)N(c2ccccc2)C1 + [H]	98.5
C-H	CC(=O)O[C]1CC(=O)N(c2ccccc2)C1 + [H]	99.5
C-O	C[C]=O + [O]C1CC(=O)N(c2ccccc2)C1	101.3
C-N	CC(=O)OC1C[N]C(=O)C1 + [c]1ccccc1	109.2
C-H	CC(=O)OC1CC(=O)N(c2[c]cccc2)C1 + [H]	112.4
C-H	CC(=O)OC1CC(=O)N(c2c[c]ccc2)C1 + [H]	112.6
C-H	CC(=O)OC1CC(=O)N(c2cc[c]cc2)C1 + [H]	113.4